A distorted molecule, calculated positions (Å), relaxed positions (Å), forces (kcal/mol/Å, ±0.2) and work on the way back, half of force times distance (kcal/mol). Atoms in the order of the SMILES, hydrogens last

# C(=C\[C@@H]1C[C@@H]1Oc1ccccc1)/c1ccncc1

atom x y z x0 y0 z0 Fx Fy Fz work
C1 -0.534 -0.191 -1.915 -0.418 -0.224 -1.942 146.3 -117.1 -9.2 10.5
C2 -0.288 -1.131 -0.914 -0.181 -1.102 -0.959 44.5 38.5 -85.0 4.9
C3 0.876 -2.037 -0.989 0.929 -2.061 -0.966 7.3 -38.5 49.1 1.2
C4 0.718 -3.482 -0.389 0.711 -3.458 -0.405 -39.2 68.8 34.4 0.7
C5 1.579 -2.486 0.345 1.530 -2.488 0.357 -117.8 8.2 6.5 2.9
O6 0.969 -2.000 1.611 0.946 -2.020 1.533 7.2 -85.2 -68.5 3.4
C7 1.230 -0.774 1.905 1.283 -0.752 1.927 40.4 103.1 4.5 2.3
C8 0.677 -0.303 3.135 0.716 -0.325 3.128 46.4 12.4 -56.3 1.0
C9 1.034 0.975 3.565 0.993 0.947 3.604 -79.7 -45.6 64.1 3.5
C10 1.852 1.761 2.864 1.833 1.801 2.892 -30.8 53.8 92.9 2.7
C11 2.365 1.273 1.797 2.390 1.366 1.699 116.3 56.1 -175.1 12.6
C12 2.090 0.149 1.111 2.122 0.090 1.205 -44.3 -91.7 48.6 4.3
C13 -1.476 0.735 -2.002 -1.505 0.758 -1.939 -124.2 96.0 72.7 5.2
C14 -1.906 1.314 -3.128 -1.915 1.352 -3.132 -25.2 21.1 -11.4 0.5
C15 -3.036 2.253 -3.030 -2.956 2.272 -3.119 95.8 -43.5 -177.4 11.3
N16 -3.596 2.634 -2.042 -3.606 2.644 -2.014 -72.2 29.1 152.2 2.6
C17 -3.161 2.015 -0.846 -3.198 2.084 -0.870 -223.8 195.6 29.4 10.5
C18 -2.258 1.228 -0.736 -2.170 1.158 -0.777 240.4 -208.1 -7.7 18.0
H19 0.223 -0.169 -2.850 0.213 -0.234 -2.825 -37.8 -10.5 49.3 1.1
H20 -0.819 -1.186 -0.037 -0.828 -1.126 -0.089 -34.5 -0.7 40.9 -0.9
H21 1.602 -2.028 -1.771 1.620 -1.976 -1.794 -1.4 11.7 -17.2 0.5
H22 1.155 -4.251 -0.891 1.206 -4.285 -0.889 30.9 -44.4 -29.2 1.5
H23 -0.273 -3.731 0.028 -0.270 -3.665 -0.006 16.2 8.6 -3.4 0.4
H24 2.570 -2.704 0.401 2.604 -2.618 0.409 63.1 0.0 4.8 1.1
H25 0.139 -1.035 3.646 0.070 -1.002 3.667 -23.3 -13.5 25.5 0.8
H26 0.521 1.310 4.492 0.552 1.273 4.534 15.4 -1.1 -14.7 0.0
H27 2.037 2.726 3.249 2.046 2.793 3.264 11.7 20.1 0.9 0.7
H28 3.069 1.959 1.161 3.041 2.020 1.135 -24.7 -23.2 32.9 -0.8
H29 2.650 -0.151 0.231 2.552 -0.231 0.269 -9.5 1.7 3.5 0.5
H30 -1.458 1.084 -4.084 -1.431 1.096 -4.066 -2.5 1.4 -3.0 -0.1
H31 -3.325 2.692 -4.008 -3.283 2.733 -4.042 0.4 -4.5 12.8 -0.3
H32 -3.734 2.353 0.112 -3.720 2.402 0.023 21.9 -9.8 -45.2 1.9
H33 -1.884 0.812 0.234 -1.881 0.776 0.191 -13.3 11.1 -21.9 0.3

Sum of the work: 104.9 kcal/mol. Energy above the relaxed shape: 99.7 kcal/mol